A distorted molecule: calculated positions (Å), displacements from the relaxed shape (Å), forces (meV/Å, ±9) and work on the way back, half of force times distance (meV); atoms in the order of the SMILES, hydrogens last

**CC(C)(C)[C@@H]1C(=O)NC(=O)[C@@H]1F**

C1: at (0.165, -1.025, 1.950); moved by (-0.018, -0.020, -0.005); force (2541, 730, 348); work (31)
C2: at (-0.456, -0.511, 0.709); moved by (0.035, -0.018, 0.029); force (-2503, 416, -1689); work (72)
C3: at (-1.462, 0.632, 1.045); moved by (-0.047, -0.039, 0.005); force (2961, 1831, 95); work (105)
C4: at (-1.318, -1.640, 0.062); moved by (-0.016, -0.007, -0.002); force (342, 574, -392); work (4)
C5: at (0.609, -0.090, -0.309); moved by (-0.001, -0.013, 0.007); force (300, 261, -103); work (2)
C6: at (1.414, 1.168, 0.028); moved by (0.015, -0.018, 0.002); force (-309, 54, -401); work (3)
O7: at (1.702, 1.624, 1.101); moved by (-0.012, 0.012, -0.004); force (106, -14, -84); work (1)
N8: at (1.794, 1.731, -1.201); moved by (0.022, -0.036, -0.021); force (625, 704, 747); work (14)
C9: at (1.260, 1.131, -2.303); moved by (0.015, -0.028, -0.004); force (-423, 66, -494); work (3)
O10: at (1.461, 1.404, -3.459); moved by (-0.029, -0.024, -0.015); force (129, -23, 201); work (3)
C11: at (0.254, 0.110, -1.785); moved by (0.011, -0.011, 0.001); force (-711, -123, 112); work (3)
F12: at (-1.010, 0.666, -1.945); moved by (-0.002, -0.033, -0.004); force (51, 409, 89); work (7)
H13: at (0.818, -1.885, 1.713); moved by (0.001, -0.017, -0.027); force (-236, 301, 241); work (6)
H14: at (0.810, -0.211, 2.406); moved by (0.017, 0.021, -0.010); force (-713, -1042, -349); work (15)
H15: at (-0.563, -1.329, 2.652); moved by (0.016, -0.009, -0.017); force (-807, -330, 770); work (12)
H16: at (-0.877, 1.484, 1.532); moved by (-0.021, 0.000, 0.031); force (-645, -932, -609); work (3)
H17: at (-2.144, 0.349, 1.786); moved by (0.012, 0.023, 0.023); force (-1160, -776, 891); work (6)
H18: at (-1.958, 1.071, 0.193); moved by (-0.015, 0.017, 0.023); force (-179, -238, -294); work (4)
H19: at (-1.877, -1.313, -0.846); moved by (-0.027, -0.004, -0.027); force (441, -82, 775); work (16)
H20: at (-2.033, -1.972, 0.812); moved by (-0.007, 0.027, 0.020); force (9, -250, -101); work (4)
H21: at (-0.646, -2.445, -0.233); moved by (0.011, 0.024, -0.022); force (-185, -340, 71); work (6)
H22: at (1.368, -0.868, -0.345); moved by (0.003, 0.006, -0.033); force (201, -328, 172); work (4)
H23: at (2.383, 2.562, -1.235); moved by (-0.005, -0.002, -0.009); force (-240, -453, -81); work (-1)
H24: at (0.217, -0.767, -2.411); moved by (-0.046, 0.020, -0.029); force (405, -416, 89); work (15)

Sum of the work: 337 meV. Energy above the relaxed shape: 340 meV